**Acidities (calculated, gas phase, 298.15 K, ±0.02 eV)**

**COCC(CN)CO**

| ion formed | atom | deprotonation enthalpy (eV) |
| --- | --- | --- |
| COCC(CN)C[O-] | O | 16.038 |
| COCC(C[NH-])CO | N | 16.378 |

**NCNC(=O)OCC=O**

| ion formed | atom | deprotonation enthalpy (eV) |
| --- | --- | --- |
| NCNC(=O)O[CH-]C=O | C | 15.013 |
| NC[N-]C(=O)OCC=O | N | 15.124 |
| [NH-]CNC(=O)OCC=O | N | 16.385 |